Torsional energies (computed, isolated molecules, the rest relaxed at each angle, atoms numbered as in the SMILES, hydrogens last, ±0.4 kJ/mol)

CC(=N)CCl:

| C1-C2-C4-Cl5 angle (degrees) | energy (kJ/mol) |
| --- | --- |
| 0 | 7.1 |
| 30 | 3.2 |
| 60 | 0.0 |
| 90 | 5.3 |
| 120 | 14.4 |
| 150 | 13.7 |
| 180 | 10.8 |
| 210 | 13.7 |
| 240 | 14.4 |
| 270 | 5.3 |
| 300 | 0.0 |
| 330 | 3.2 |

c1cc([C@@H]2CN2)ccn1:

| C2-C3-C4-C5 angle (degrees) | energy (kJ/mol) |
| --- | --- |
| 0 | 3.9 |
| 30 | 0.0 |
| 60 | 2.9 |
| 90 | 6.0 |
| 120 | 7.0 |
| 150 | 6.0 |
| 180 | 3.6 |
| 210 | 0.0 |
| 240 | 2.7 |
| 270 | 6.0 |
| 300 | 7.0 |
| 330 | 6.0 |

FC[C@@H]1CCN=N1:

| F1-C2-C3-C4 angle (degrees) | energy (kJ/mol) |
| --- | --- |
| 0 | 14.7 |
| 30 | 4.3 |
| 60 | 0.8 |
| 90 | 17.5 |
| 120 | 31.3 |
| 150 | 20.2 |
| 180 | 6.4 |
| 210 | 8.3 |
| 240 | 12.4 |
| 270 | 5.7 |
| 300 | 1.6 |
| 330 | 10.0 |

[C-]#[N+]CCOC:

| C3-C4-O5-C6 angle (degrees) | energy (kJ/mol) |
| --- | --- |
| 0 | 26.0 |
| 30 | 14.9 |
| 60 | 5.6 |
| 90 | 4.4 |
| 120 | 4.8 |
| 150 | 2.5 |
| 180 | 0.0 |
| 210 | 2.5 |
| 240 | 4.8 |
| 270 | 4.4 |
| 300 | 5.6 |
| 330 | 14.9 |

NC(=O)C1C=CCC=C1:

| N1-C2-C4-C5 angle (degrees) | energy (kJ/mol) |
| --- | --- |
| 0 | 2.8 |
| 30 | 0.0 |
| 60 | 1.9 |
| 90 | 0.2 |
| 120 | 1.8 |
| 150 | 7.3 |
| 180 | 11.0 |
| 210 | 7.3 |
| 240 | 1.8 |
| 270 | 0.2 |
| 300 | 1.9 |
| 330 | 0.0 |